# Acidities (calculated, gas phase, 298.15 K, ±2 kJ/mol)

## COCCC(Cl)c1ccc(N)cc1

ion formed,atom,deprotonation enthalpy (kJ/mol)
COCCC(Cl)c1ccc([NH-])cc1,N,1502.2

## CN(C)C(=O)Cc1ccc(Cl)cc1

ion formed,atom,deprotonation enthalpy (kJ/mol)
CN(C)C(=O)[CH-]c1ccc(Cl)cc1,C,1475.8

## C#Cc1ccnc(CC)n1

ion formed,atom,deprotonation enthalpy (kJ/mol)
[C-]#Cc1ccnc(CC)n1,C,1514.9